# Calculated geometry (gas phase, Å, at the energy minimum)

40
C15H19NO3S2
C 1.750 2.641 2.334
H -0.201 -0.007 1.560
H -1.526 -4.672 -0.482
N -3.774 -0.300 -1.626
O -2.484 -3.738 1.947
C 3.208 2.502 -2.380
H 2.244 -0.301 0.451
C -2.457 -0.164 -1.483
C -1.652 -0.910 -0.614
C -0.740 -4.179 0.083
S -1.480 -3.035 1.207
C -0.191 -0.577 -0.517
H -0.051 -3.654 -0.572
H 0.126 -0.130 -1.463
H -0.205 -4.896 0.703
O -0.430 -2.344 1.896
C -3.690 -2.062 -0.008
C 1.650 0.589 0.619
H 3.400 1.463 1.482
C 2.067 1.812 -0.180
H 2.542 3.119 2.907
H 1.169 3.430 1.858
H -1.466 1.732 -0.071
H 1.108 2.110 3.037
C 0.149 0.411 0.616
C -4.376 -1.230 -0.883
C -0.484 1.788 0.397
H 2.371 2.186 -3.003
H -0.592 2.315 1.340
H 3.054 3.557 -2.153
H 4.144 2.364 -2.910
H -4.200 -2.817 0.570
H -1.988 0.593 -2.103
C 2.357 1.704 1.317
C 3.229 1.696 -1.111
S 0.620 2.730 -0.700
O 4.159 0.969 -0.825
H -5.447 -1.322 -1.000
C -2.316 -1.899 0.122
H 0.406 -1.474 -0.363

Structure: CC(=O)[C@@]12SC[C@@H](Cc3cnccc3S(C)(=O)=O)[C@@H]1[C@@H]2C